Isomers (calculated, gas phase, 298.15 K)

**C8H10O5S2 (±0.03 eV)**

isomer: ΔH relative to the lowest isomer listed (eV)
CS(=O)(=O)COS(=O)(=O)c1ccccc1: 0.412
COS(=O)(=O)c1cccc(S(C)(=O)=O)c1: 0.322
CS(=O)(=O)COC(=O)OCc1cccs1: 0.000

**C12H20 (±0.01 eV)**

C=C[C@@H]1CC[C@H]2CCCCC[C@@H]21: 0.126
C=C[C@@H]1CC[C@@H]2CCCCC[C@@H]21: 0.103
C=C[C@@H]1CC[C@@H]2CCCCC[C@H]21: 0.035
C=C[C@@H]1CC[C@H]2CCCCC[C@H]21: 0.000